Oxime formation with NO by substituent (computed, gas phase, 298.15 K, ±0.4 kcal/mol)

substituent,molecule,product,reaction enthalpy (kcal/mol)
trifluoromethyl,CCCC(=O)CC(F)(F)F,CCCC(CC(F)(F)F)=NO + O,-12.0
bromo,CCCC(=O)CBr,CCCC(CBr)=NO + O,-12.0
nitro,CCCC(=O)C[N+](=O)[O-],CCCC(C[N+](=O)[O-])=NO + O,-11.7
dimethylamino,CCCC(=O)CN(C)C,CCCC(CN(C)C)=NO + O,-11.5
methoxy,CCCC(=O)COC,CCCC(COC)=NO + O,-11.1
carbamoyl,CCCC(=O)CC(N)=O,CCCC(CC(N)=O)=NO + O,-11.0
carboxy,CCCC(=O)CC(=O)O,CCCC(CC(=O)O)=NO + O,-11.0
fluoro,CCCC(=O)CF,CCCC(CF)=NO + O,-10.8
H,CCCC(C)=O,CCCC(C)=NO + O,-10.5
isopropenyl,C=C(C)CC(=O)CCC,C=C(C)CC(CCC)=NO + O,-10.3
benzyl,CCCC(=O)CCc1ccccc1,CCCC(CCc1ccccc1)=NO + O,-10.2
cyclopropyl,CCCC(=O)CC1CC1,CCCC(CC1CC1)=NO + O,-10.2
phenyl,CCCC(=O)Cc1ccccc1,CCCC(Cc1ccccc1)=NO + O,-10.1
ethyl,CCCC(=O)CCC,CCCC(CCC)=NO + O,-9.9
isopropyl,CCCC(=O)CC(C)C,CCCC(CC(C)C)=NO + O,-9.8
phosphonooxy,CCCC(=O)COP(=O)(O)O,CCCC(COP(=O)(O)O)=NO + O,-9.8
methyl,CCCC(=O)CC,CCCC(CC)=NO + O,-9.6
amino,CCCC(=O)CN,CCCC(CN)=NO + O,-9.6
aminomethyl,CCCC(=O)CCN,CCCC(CCN)=NO + O,-9.4
acetamido,CCCC(=O)CNC(C)=O,CCCC(CNC(C)=O)=NO + O,-9.4